Calculated vibrations (isolated molecules, harmonic):

**CS(=O)(=O)c1ccc2ncoc2c1, C8H7NO3S**

Frequencies (harmonic, cm-1): 37, 82, 152, 202, 217, 251, 272, 307, 343, 375, 428, 474, 503, 532, 594, 629, 632, 708, 772, 785, 807, 850, 895, 904, 922, 935, 975, 978, 984, 1075, 1110, 1141, 1174, 1199, 1260, 1289, 1331, 1352, 1366, 1385, 1460, 1461, 1462, 1499, 1561, 1640, 1659, 3060, 3166, 3176, 3207, 3222, 3223, 3279
Zero-point energy: 3.924 eV
Entropy at 298.15 K (vibrations below 60 cm^-1 counted as 60): 424.9 J/(mol K)
Rotational constants (GHz): 1.963, 0.429, 0.382

**Nc1ccc(C=O)[nH]1, C5H6N2O**

Frequencies (harmonic, cm-1): 136, 159, 180, 229, 365, 390, 508, 540, 633, 648, 674, 727, 772, 783, 863, 1004, 1012, 1017, 1056, 1114, 1230, 1283, 1346, 1387, 1448, 1506, 1568, 1625, 1668, 1706, 2969, 3247, 3261, 3551, 3653, 3653
Zero-point energy: 2.970 eV
Entropy at 298.15 K (vibrations below 60 cm^-1 counted as 60): 349.7 J/(mol K)
Rotational constants (GHz): 4.898, 1.485, 1.142